**Tautomers, calculated (gas phase, 298.15 K, machine-learned potential, ±0.02 eV)**

| tautomer A | tautomer B | ΔH (A to B) (eV) | ΔG (A to B) (eV) | B at equilibrium (%) |
| --- | --- | --- | --- | --- |
| C=C(O)OC1CC(Br)CO1 | CC(=O)OC1CC(Br)CO1 | -1.065 | -1.125 | >99 |
| C=CC(OC(O)=CP(C)C)c1ccccc1 | C=CC(OC(=O)CP(C)C)c1ccccc1 | -0.970 | -0.954 | >99 |
| C=C(O)OC1CCCCC1Cc1ccccc1 | CC(=O)OC1CCCCC1Cc1ccccc1 | -1.149 | -1.177 | >99 |
| CS(=O)(=O)C1N=C(O)C1CF | CS(=O)(=O)C1NC(=O)C1CF | -0.563 | -0.578 | >99 |
| CS(=O)(=O)C1NC(O)=C1CF | CS(=O)(=O)C1NC(=O)C1CF | -1.196 | -1.191 | >99 |
| C=CC1=CN=CC(=O)C1 | C=Cc1cncc(O)c1 | -0.782 | -0.768 | >99 |